# Bonds broken and formed, computed (gas phase, 298.15 K, bond dissociation enthalpies in kcal/mol, ±0.5 kcal/mol)

C=CC(=C)C=O + CCl → C=CC(=C)C + O=CCl; broken C-C in C=CC(=C)C=O 85.9, C-Cl in CCl 83.6; formed C-C in C=CC(=C)C 92.6, C-Cl in O=CCl 82.9; ΔH 169.5 - 175.5 = -6.0 kcal/mol